## Computed bond lengths and angles (isolated molecules, atoms numbered as in the SMILES, hydrogens last)

### N#Cc1ccc(/C(=C\C(N)=O)C2CC2)cc1

| bond | length (Å) |
| --- | --- |
| N1#C2 | 1.158 |
| C2-C3 | 1.434 |
| C3:C4 | 1.396 |
| C4:C5 | 1.387 |
| C5:C6 | 1.398 |
| C6-C7 | 1.484 |
| C7=C8 | 1.342 |
| C8-C9 | 1.492 |
| C9-N10 | 1.359 |
| C9=O11 | 1.218 |
| C7-C12 | 1.487 |
| C12-C13 | 1.497 |
| C13-C14 | 1.500 |
| C6:C15 | 1.398 |
| C15:C16 | 1.386 |
| C16:C3 | 1.396 |
| C14-C12 | 1.515 |
| C4-H17 | 1.080 |
| C5-H18 | 1.081 |
| C8-H19 | 1.081 |
| N10-H20 | 1.002 |
| N10-H21 | 1.004 |
| C12-H22 | 1.082 |
| C13-H23 | 1.079 |
| C13-H24 | 1.078 |
| C14-H25 | 1.080 |
| C14-H26 | 1.079 |
| C15-H27 | 1.081 |
| C16-H28 | 1.080 |

| angle | value (degrees) |
| --- | --- |
| N1-C2-C3 | 179.8 |
| C2-C3-C4 | 119.8 |
| C2-C3-C16 | 120.0 |
| C4-C3-C16 | 120.1 |
| C3-C4-C5 | 119.7 |
| C4-C5-C6 | 120.8 |
| C5-C6-C7 | 120.5 |
| C5-C6-C15 | 118.9 |
| C7-C6-C15 | 120.6 |
| C6-C7-C8 | 122.9 |
| C6-C7-C12 | 114.8 |
| C8-C7-C12 | 122.3 |
| C7-C8-C9 | 127.2 |
| C8-C9-N10 | 116.6 |

### CC/C=C\N(C)C[SiH3]

| bond | length (Å) |
| --- | --- |
| C1-C2 | 1.525 |
| C2-C3 | 1.498 |
| C3=C4 | 1.338 |
| C4-N5 | 1.410 |
| N5-C6 | 1.452 |
| N5-C7 | 1.469 |
| C7-Si8 | 1.881 |
| C1-H9 | 1.089 |
| C1-H10 | 1.089 |
| C1-H11 | 1.090 |
| C2-H12 | 1.095 |
| C2-H13 | 1.092 |
| C3-H14 | 1.083 |
| C4-H15 | 1.087 |
| C6-H16 | 1.088 |
| C6-H17 | 1.100 |
| C6-H18 | 1.087 |
| C7-H19 | 1.101 |
| C7-H20 | 1.089 |
| Si8-H21 | 1.477 |
| Si8-H22 | 1.478 |
| Si8-H23 | 1.475 |

| angle | value (degrees) |
| --- | --- |
| C1-C2-C3 | 111.5 |
| C2-C3-C4 | 125.7 |
| C3-C4-N5 | 125.0 |
| C4-N5-C6 | 112.6 |
| C4-N5-C7 | 115.4 |
| C6-N5-C7 | 111.7 |
| N5-C7-Si8 | 111.7 |

### C[Si](C)(C)c1ccsc1

| bond | length (Å) |
| --- | --- |
| C1-Si2 | 1.866 |
| Si2-C3 | 1.868 |
| Si2-C4 | 1.868 |
| Si2-C5 | 1.865 |
| C5:C6 | 1.433 |
| C6:C7 | 1.365 |
| C7:S8 | 1.710 |
| S8:C9 | 1.712 |
| C9:C5 | 1.373 |
| C1-H10 | 1.091 |
| C1-H11 | 1.091 |
| C1-H12 | 1.091 |
| C3-H13 | 1.091 |
| C3-H14 | 1.091 |
| C3-H15 | 1.090 |
| C4-H16 | 1.090 |
| C4-H17 | 1.091 |
| C4-H18 | 1.091 |
| C6-H19 | 1.081 |
| C7-H20 | 1.077 |
| C9-H21 | 1.078 |

| angle | value (degrees) |
| --- | --- |
| C1-Si2-C3 | 110.4 |
| C1-Si2-C4 | 110.3 |
| C1-Si2-C5 | 108.8 |
| C3-Si2-C4 | 109.4 |
| C3-Si2-C5 | 108.9 |
| C4-Si2-C5 | 109.0 |
| Si2-C5-C6 | 125.3 |
| Si2-C5-C9 | 124.4 |
| C6-C5-C9 | 110.3 |
| C5-C6-C7 | 113.6 |
| C6-C7-S8 | 111.5 |
| C7-S8-C9 | 91.7 |
| S8-C9-C5 | 112.9 |

### C#C[C@@H]1CCC[C@H](C#N)N1

| bond | length (Å) |
| --- | --- |
| C1#C2 | 1.205 |
| C2-C3 | 1.461 |
| C3-C4 | 1.528 |
| C4-C5 | 1.524 |
| C5-C6 | 1.524 |
| C6-C7 | 1.528 |
| C7-C8 | 1.467 |
| C8#N9 | 1.156 |
| C7-N10 | 1.459 |
| N10-C3 | 1.466 |
| C1-H11 | 1.062 |
| C3-H12 | 1.102 |
| C4-H13 | 1.091 |
| C4-H14 | 1.089 |
| C5-H15 | 1.094 |
| C5-H16 | 1.090 |
| C6-H17 | 1.089 |
| C6-H18 | 1.090 |
| C7-H19 | 1.101 |
| N10-H20 | 1.012 |

| angle | value (degrees) |
| --- | --- |
| C1-C2-C3 | 179.7 |
| C2-C3-C4 | 111.8 |
| C2-C3-N10 | 109.4 |
| C4-C3-N10 | 108.7 |
| C3-C4-C5 | 110.1 |
| C4-C5-C6 | 110.9 |
| C5-C6-C7 | 109.5 |
| C6-C7-C8 | 111.0 |
| C6-C7-N10 | 109.2 |
| C8-C7-N10 | 109.0 |
| C7-C8-N9 | 179.3 |
| C7-N10-C3 | 110.8 |

### COC(=O)[C@@H]1CC[C@@H]([C@@H](C)[Si](C)(C)C)C1

| bond | length (Å) |
| --- | --- |
| C1-O2 | 1.431 |
| O2-C3 | 1.346 |
| C3=O4 | 1.206 |
| C3-C5 | 1.505 |
| C5-C6 | 1.559 |
| C6-C7 | 1.531 |
| C7-C8 | 1.530 |
| C8-C9 | 1.532 |
| C9-C10 | 1.535 |
| C9-Si11 | 1.894 |
| Si11-C12 | 1.872 |
| Si11-C13 | 1.873 |
| Si11-C14 | 1.872 |
| C8-C15 | 1.533 |
| C15-C5 | 1.533 |
| C1-H16 | 1.087 |
| C1-H17 | 1.084 |
| C1-H18 | 1.087 |
| C5-H19 | 1.089 |
| C6-H20 | 1.087 |
| C6-H21 | 1.091 |
| C7-H22 | 1.089 |
| C7-H23 | 1.094 |
| C8-H24 | 1.097 |
| C9-H25 | 1.099 |
| C10-H26 | 1.093 |
| C10-H27 | 1.090 |
| C10-H28 | 1.089 |
| C12-H29 | 1.091 |
| C12-H30 | 1.091 |
| C12-H31 | 1.091 |
| C13-H32 | 1.092 |
| C13-H33 | 1.089 |
| C13-H34 | 1.092 |
| C14-H35 | 1.090 |
| C14-H36 | 1.092 |
| C14-H37 | 1.091 |
| C15-H38 | 1.087 |
| C15-H39 | 1.094 |

| angle | value (degrees) |
| --- | --- |
| C1-O2-C3 | 114.4 |
| O2-C3-O4 | 123.0 |
| O2-C3-C5 | 111.1 |
| O4-C3-C5 | 125.9 |
| C3-C5-C6 | 109.2 |
| C3-C5-C15 | 112.0 |
| C6-C5-C15 | 105.5 |
| C5-C6-C7 | 105.2 |
| C6-C7-C8 | 104.5 |
| C7-C8-C9 | 115.7 |
| C7-C8-C15 | 101.6 |
| C9-C8-C15 | 114.3 |
| C8-C9-C10 | 110.5 |
| C8-C9-Si11 | 113.6 |

### COC(=O)[C@@H]1CC[C@H]([C@H](C)[Si](C)(C)C)C1

| bond | length (Å) |
| --- | --- |
| C1-O2 | 1.431 |
| O2-C3 | 1.346 |
| C3=O4 | 1.206 |
| C3-C5 | 1.507 |
| C5-C6 | 1.552 |
| C6-C7 | 1.523 |
| C7-C8 | 1.530 |
| C8-C9 | 1.532 |
| C9-C10 | 1.534 |
| C9-Si11 | 1.894 |
| Si11-C12 | 1.872 |
| Si11-C13 | 1.872 |
| Si11-C14 | 1.873 |
| C8-C15 | 1.542 |
| C15-C5 | 1.541 |
| C1-H16 | 1.084 |
| C1-H17 | 1.087 |
| C1-H18 | 1.087 |
| C5-H19 | 1.088 |
| C6-H20 | 1.089 |
| C6-H21 | 1.091 |
| C7-H22 | 1.094 |
| C7-H23 | 1.089 |
| C8-H24 | 1.098 |
| C9-H25 | 1.099 |
| C10-H26 | 1.089 |
| C10-H27 | 1.093 |
| C10-H28 | 1.090 |
| C12-H29 | 1.092 |
| C12-H30 | 1.092 |
| C12-H31 | 1.089 |
| C13-H32 | 1.090 |
| C13-H33 | 1.091 |
| C13-H34 | 1.092 |
| C14-H35 | 1.091 |
| C14-H36 | 1.092 |
| C14-H37 | 1.091 |
| C15-H38 | 1.091 |
| C15-H39 | 1.088 |

| angle | value (degrees) |
| --- | --- |
| C1-O2-C3 | 114.5 |
| O2-C3-O4 | 122.9 |
| O2-C3-C5 | 111.1 |
| O4-C3-C5 | 126.0 |
| C3-C5-C6 | 108.5 |
| C3-C5-C15 | 112.3 |
| C6-C5-C15 | 105.2 |
| C5-C6-C7 | 104.0 |
| C6-C7-C8 | 103.3 |
| C7-C8-C9 | 115.9 |
| C7-C8-C15 | 102.5 |
| C9-C8-C15 | 113.7 |
| C8-C9-C10 | 110.3 |
| C8-C9-Si11 | 113.8 |